## Bond strengths, calculated (isolated molecules, 298.15 K, ±0.4 kcal/mol)

### CP(C)C#CCN

bond: radicals formed | bond dissociation enthalpy (kcal/mol)
C-P: [CH3] (methyl radical) + C[P]C#CCN | 70.1
C-N: [CH2]C#CP(C)C + [NH2] (amino radical) | 71.9
C-H: CP(C)C#C[CH]N + [H] (hydrogen atom) | 80.2
C-H: [CH2]P(C)C#CCN + [H] (hydrogen atom) | 98.6
N-H: CP(C)C#CC[NH] + [H] (hydrogen atom) | 101.3
C-C: [C]#CP(C)C + [CH2]N | 107.7
C-P: C[P]C + [C]#CCN | 110.5

### CP(C)CC#CC(N)=O

C-P: C[P]C + [CH2]C#CC(N)=O | 63.8
C-P: [CH3] (methyl radical) + C[P]CC#CC(N)=O | 75.7
C-H: CP(C)[CH]C#CC(N)=O + [H] (hydrogen atom) | 86.2
C-N: CP(C)CC#C[C]=O + [NH2] (amino radical) | 96.7
C-H: [CH2]P(C)CC#CC(N)=O + [H] (hydrogen atom) | 98.6
N-H: CP(C)CC#CC([NH])=O + [H] (hydrogen atom) | 112.8
C-C: [C]#CCP(C)C + N[C]=O | 117.6
C-C: [CH2]P(C)C + [C]#CC(N)=O | 122.4

### CS(=O)(=O)C#CCCl

C-Cl: [CH2]C#CS(C)(=O)=O + [Cl] (chlorine atom) | 68.5
C-S: [CH3] (methyl radical) + O=[S](=O)C#CCCl | 74.9
C-H: CS(=O)(=O)C#C[CH]Cl + [H] (hydrogen atom) | 87.1
C-S: C[S](=O)=O + [C]#CCCl | 95.9
C-H: [CH2]S(=O)(=O)C#CCCl + [H] (hydrogen atom) | 104.6
C-C: [C]#CS(C)(=O)=O + [CH2]Cl | 120.9

### CSC#CCCCl

C-S: [CH3] (methyl radical) + [S]C#CCCCl | 63.1
C-C: [CH2]C#CSC + [CH2]Cl | 74.3
C-Cl: [CH2]CC#CSC + [Cl] (chlorine atom) | 85.1
C-H: CSC#C[CH]CCl + [H] (hydrogen atom) | 86.4
C-H: [CH2]SC#CCCCl + [H] (hydrogen atom) | 95.7
C-H: CSC#CC[CH]Cl + [H] (hydrogen atom) | 98.9
C-S: C[S] + [C]#CCCCl | 106.9
C-C: [C]#CSC + [CH2]CCl | 111.3

### CSCC#CCCl

C-S: C[S] + [CH2]C#CCCl | 60.9
C-Cl: [CH2]C#CCSC + [Cl] (chlorine atom) | 69.8
C-S: [CH3] (methyl radical) + [S]CC#CCCl | 75.4
C-H: CS[CH]C#CCCl + [H] (hydrogen atom) | 81.7
C-H: CSCC#C[CH]Cl + [H] (hydrogen atom) | 86.7
C-H: [CH2]SCC#CCCl + [H] (hydrogen atom) | 94.7
C-C: [CH2]SC + [C]#CCCl | 117.2
C-C: [C]#CCSC + [CH2]Cl | 120.2

### CSCC#CCF

C-S: C[S] + [CH2]C#CCF | 61.0
C-S: [CH3] (methyl radical) + FCC#CC[S] | 75.4
C-H: CS[CH]C#CCF + [H] (hydrogen atom) | 81.8
C-H: CSCC#C[CH]F + [H] (hydrogen atom) | 88.5
C-H: [CH2]SCC#CCF + [H] (hydrogen atom) | 94.7
C-F: [CH2]C#CCSC + [F] (fluorine atom) | 97.6
C-C: [CH2]SC + [C]#CCF | 117.0
C-C: [C]#CCSC + [CH2]F | 123.2